Electron affinities of radicals (computed, gas phase, 298.15 K, machine-learned potential, ±0.03 eV)

radical: anion; electron affinity (eV)
- C#Cc1cccc2c1[N]C(C(C)C)=C2: C#Cc1cccc2cc(C(C)C)[n-]c12; 2.668
- [C]#Cc1cccc2cc(C(C)C)[nH]c12: [C-]#Cc1cccc2cc(C(C)C)[nH]c12; 3.147